# Conformers, computed (gas phase, atoms numbered as in the SMILES, hydrogens last, ±0.4 kJ/mol)

## C=Cc1cc(CN)c(C(N)=O)o1

conformer,shape,energy above the lowest (kJ/mol)
1,C1-C2-C3-C4 179°; C4-C5-C6-N7 -114°; C5-C6-N7-H19 53°; C5-C8-C9-N10 176°; C8-C9-N10-H21 2°; hydrogen bond N7-H···O11 2.26 Å,0.0
2,C1-C2-C3-C4 180°; C4-C5-C6-N7 110°; C5-C6-N7-H19 -173°; C5-C8-C9-N10 -175°; C8-C9-N10-H21 -176°; hydrogen bond N7-H···O11 2.27 Å,2.3
3,C1-C2-C3-C4 179°; C4-C5-C6-N7 116°; C5-C6-N7-H19 -175°; C5-C8-C9-N10 14°; C8-C9-N10-H21 22°; hydrogen bond N10-H···N7 1.99 Å,3.6
4,C1-C2-C3-C4 0°; C4-C5-C6-N7 -114°; C5-C6-N7-H19 -64°; C5-C8-C9-N10 177°; C8-C9-N10-H21 1°; hydrogen bond N7-H···O11 2.26 Å,4.5
5,C1-C2-C3-C4 1°; C4-C5-C6-N7 -109°; C5-C6-N7-H19 -71°; C5-C8-C9-N10 175°; C8-C9-N10-H21 175°; hydrogen bond N7-H···O11 2.28 Å,6.9

## N[C@H](C(=O)NCBr)C(F)(F)F

conformer,shape,energy above the lowest (kJ/mol)
1,H12-N1-C2-C3 -164°; N1-C2-C3-O4 -166°; C2-C3-N5-C6 171°; C3-N5-C6-Br7 -89°; N1-C2-C8-F9 68°,0.0
2,H12-N1-C2-C3 -168°; N1-C2-C3-O4 -154°; C2-C3-N5-C6 -175°; C3-N5-C6-Br7 90°; N1-C2-C8-F9 66°,0.1
3,H12-N1-C2-C3 -69°; N1-C2-C3-O4 150°; C2-C3-N5-C6 173°; C3-N5-C6-Br7 -90°; N1-C2-C8-F9 -58°,1.5
4,H12-N1-C2-C3 166°; N1-C2-C3-O4 -31°; C2-C3-N5-C6 -13°; C3-N5-C6-Br7 -75°; N1-C2-C8-F9 -58°,14.0

17
N[C@H](C(=O)NCBr)C(F)(F)F conformer 1, 0.0 kJ/mol
N 0.0409 1.0913 1.4220
C 0.0699 1.0805 -0.0281
C -0.1206 -0.3331 -0.5919
O 0.1121 -0.6081 -1.7473
N -0.5902 -1.2275 0.3236
C -1.0002 -2.5160 -0.0820
Br -2.9016 -2.5777 -0.5987
C 1.3342 1.7199 -0.5949
F 2.4113 0.9742 -0.3206
F 1.2826 1.9213 -1.9013
F 1.5290 2.9155 -0.0139
H -0.0919 2.0320 1.7645
H 0.9199 0.7560 1.7971
H -0.7674 1.6719 -0.4012
H -0.8685 -0.8536 1.2172
H -0.4529 -2.8137 -0.9669
H -0.9066 -3.2330 0.7225

17
N[C@H](C(=O)NCBr)C(F)(F)F conformer 2, 0.1 kJ/mol
N -1.0556 -1.2788 0.6110
C 0.2677 -0.7178 0.8043
C 0.4336 0.5825 0.0081
O 1.5058 0.9886 -0.3775
N -0.7408 1.2569 -0.1587
C -0.7912 2.4168 -0.9614
Br -1.1954 2.0103 -2.8485
C 1.3843 -1.7046 0.4806
F 1.4073 -2.0073 -0.8195
F 2.5825 -1.2695 0.8384
F 1.1635 -2.8526 1.1462
H -1.2277 -2.0168 1.2787
H -1.1352 -1.6842 -0.3141
H 0.3877 -0.4610 1.8582
H -1.5840 0.7548 0.0710
H -1.5807 3.0850 -0.6445
H 0.1782 2.8977 -0.9724

17
N[C@H](C(=O)NCBr)C(F)(F)F conformer 3, 1.5 kJ/mol
N -0.9649 0.1272 1.5317
C -0.1315 0.9710 0.6899
C -0.0138 0.3936 -0.7238
O 0.1453 1.1056 -1.6903
N -0.0893 -0.9645 -0.7732
C -0.1441 -1.6438 -2.0078
Br -1.9963 -1.9019 -2.6413
C 1.2460 1.0733 1.3270
F 1.1386 1.5695 2.5697
F 2.0385 1.8828 0.6349
F 1.8512 -0.1103 1.4275
H -1.9267 0.1806 1.2240
H -0.9386 0.4498 2.4900
H -0.4787 1.9989 0.5650
H -0.3409 -1.4340 0.0828
H 0.3408 -1.0556 -2.7757
H 0.2646 -2.6421 -1.9307

17
N[C@H](C(=O)NCBr)C(F)(F)F conformer 4, 14.0 kJ/mol
N 0.1192 1.6475 1.4357
C -0.2141 0.6630 0.4404
C 1.0941 0.0207 -0.0293
O 2.1206 0.6619 -0.0445
N 1.0621 -1.2801 -0.4571
C 0.0048 -2.2017 -0.2936
Br -0.1493 -2.9192 1.5442
C -0.9604 1.2463 -0.7590
F -2.0826 1.8511 -0.3516
F -0.2383 2.1440 -1.4218
F -1.3213 0.2909 -1.6302
H -0.6623 2.2577 1.6267
H 0.9120 2.1923 1.1227
H -0.8772 -0.0865 0.8746
H 1.9821 -1.6531 -0.6327
H -0.9599 -1.7649 -0.5072
H 0.1705 -3.0698 -0.9175

## Fc1ccc(COCc2ccc(F)cc2)cc1

conformer,shape,energy above the lowest (kJ/mol)
1,C4-C5-C6-O7 -126°; C5-C6-O7-C8 63°; C6-O7-C8-C9 61°; O7-C8-C9-C10 55°,0.0
2,C4-C5-C6-O7 56°; C5-C6-O7-C8 90°; C6-O7-C8-C9 -63°; O7-C8-C9-C10 -55°,4.7
3,C4-C5-C6-O7 -132°; C5-C6-O7-C8 -177°; C6-O7-C8-C9 -68°; O7-C8-C9-C10 133°,5.2
4,C4-C5-C6-O7 -147°; C5-C6-O7-C8 179°; C6-O7-C8-C9 -69°; O7-C8-C9-C10 136°,5.3

## CS[C@H](Cc1cccs1)C(=O)O

conformer,shape,energy above the lowest (kJ/mol)
1,C1-S2-C3-C4 58°; S2-C3-C4-C5 172°; C3-C4-C5-C6 91°; S2-C3-C10-O11 86°; C3-C10-O12-H22 177°,0.0
2,C1-S2-C3-C4 58°; S2-C3-C4-C5 167°; C3-C4-C5-C6 -93°; S2-C3-C10-O11 87°; C3-C10-O12-H22 177°,2.3
3,C1-S2-C3-C4 -167°; S2-C3-C4-C5 177°; C3-C4-C5-C6 98°; S2-C3-C10-O11 -94°; C3-C10-O12-H22 -176°,4.6
4,C1-S2-C3-C4 -166°; S2-C3-C4-C5 177°; C3-C4-C5-C6 -70°; S2-C3-C10-O11 -93°; C3-C10-O12-H22 -178°,6.9

## N#CO[C@](F)(Cc1ccon1)O[C@]1(C(F)(F)F)CCNC1

conformer,shape,energy above the lowest (kJ/mol)
1,C2-O3-C4-F5 58°; O3-C4-C6-C7 175°; C4-C6-C7-C8 -87°; O3-C4-O12-C13 -94°; C4-O12-C13-C14 65°,0.0
2,C2-O3-C4-F5 -80°; O3-C4-C6-C7 -69°; C4-C6-C7-C8 62°; O3-C4-O12-C13 -125°; C4-O12-C13-C14 -73°,1.1
3,C2-O3-C4-F5 -165°; O3-C4-C6-C7 -64°; C4-C6-C7-C8 -69°; O3-C4-O12-C13 -78°; C4-O12-C13-C14 -94°,2.4
4,C2-O3-C4-F5 -171°; O3-C4-C6-C7 53°; C4-C6-C7-C8 65°; O3-C4-O12-C13 -76°; C4-O12-C13-C14 165°,6.5
5,C2-O3-C4-F5 59°; O3-C4-C6-C7 -173°; C4-C6-C7-C8 86°; O3-C4-O12-C13 -93°; C4-O12-C13-C14 66°,7.0

## N#CO[C@](F)(Cc1ccon1)O[C@@]1(C(F)(F)F)CCNC1

conformer,shape,energy above the lowest (kJ/mol)
1,C2-O3-C4-F5 -81°; O3-C4-C6-C7 59°; C4-C6-C7-C8 -71°; O3-C4-O12-C13 -121°; C4-O12-C13-C14 -82°,0.0
2,C2-O3-C4-F5 54°; O3-C4-C6-C7 -60°; C4-C6-C7-C8 -67°; O3-C4-O12-C13 -43°; C4-O12-C13-C14 -159°,0.5
3,C2-O3-C4-F5 56°; O3-C4-C6-C7 177°; C4-C6-C7-C8 -77°; O3-C4-O12-C13 -94°; C4-O12-C13-C14 68°,2.6
4,C2-O3-C4-F5 58°; O3-C4-C6-C7 179°; C4-C6-C7-C8 67°; O3-C4-O12-C13 -85°; C4-O12-C13-C14 169°,5.8
5,C2-O3-C4-F5 57°; O3-C4-C6-C7 -179°; C4-C6-C7-C8 75°; O3-C4-O12-C13 -90°; C4-O12-C13-C14 66°,6.9